# Geometry and vibrations of CC(=O)Oc1cccnc1N(C)C, C9H12N2O2, calculated (isolated molecules, Å, at the energy minimum)

25
C9H12N2O2
C 0.915 1.311 1.846
C 2.440 0.515 -2.369
H 0.853 -1.879 -0.406
C -2.398 -1.100 -0.660
C -0.201 -2.076 -0.571
O 0.733 1.945 -1.448
H 1.906 1.734 1.932
H 0.099 2.199 3.640
H 2.528 1.242 -3.167
H -0.328 -2.488 -1.571
N -0.980 -0.847 -0.463
H -0.540 -2.824 0.156
C -1.339 1.040 2.549
H -2.817 -1.746 0.117
H 3.410 0.309 -1.924
H 2.049 -0.420 -2.768
O 1.582 0.265 -0.196
H -2.518 -1.581 -1.629
C 0.614 0.517 0.768
H -2.159 1.244 3.225
H -2.944 -0.162 -0.653
C -0.087 1.576 2.779
N -1.630 0.243 1.513
C 1.486 1.023 -1.334
C -0.673 -0.040 0.634

Harmonic vibrations (cm^-1): 42, 60, 81, 98, 100, 127, 192, 229, 259, 274, 323, 341, 364, 396, 493, 524, 547, 580, 583, 605, 672, 741, 791, 804, 858, 916, 956, 983, 985, 1027, 1067, 1080, 1081, 1112, 1125, 1178, 1181, 1230, 1238, 1240, 1293, 1306, 1375, 1407, 1447, 1458, 1480, 1486, 1487, 1490, 1499, 1505, 1512, 1537, 1614, 1649, 1833, 2985, 3008, 3063, 3088, 3095, 3141, 3156, 3164, 3179, 3183, 3202, 3220
Zero-point energy: 534 kJ/mol
Entropy at 298.15 K (vibrations below 60 cm^-1 counted as 60): 472.0 J/(mol K)
Rotational constants (GHz): 1.073, 0.763, 0.531